# Conformers of C/N=C(/CO)Cc1ccco1 (computed, isolated molecules, atoms numbered as in the SMILES, hydrogens last, from a machine-learned potential, ±0.4 kJ/mol)

| conformer | shape | relative energy (kJ/mol) |
| --- | --- | --- |
| 1 | N2-C3-C4-O5 4°; C3-C4-O5-H17 -5°; N2-C3-C6-C7 -84°; C3-C6-C7-C8 3°; hydrogen bond O5-H···N2 1.99 Å | 0.00 |
| 2 | N2-C3-C4-O5 3°; C3-C4-O5-H17 -3°; N2-C3-C6-C7 -82°; C3-C6-C7-C8 0°; hydrogen bond O5-H···N2 1.98 Å | 0.40 |
| 3 | N2-C3-C4-O5 0°; C3-C4-O5-H17 0°; N2-C3-C6-C7 73°; C3-C6-C7-C8 -118°; hydrogen bond O5-H···N2 1.99 Å | 0.97 |